Conformers, calculated (gas phase, atoms numbered as in the SMILES, hydrogens last, machine-learned potential, ±0.4 kJ/mol)

CP(C)C1=CCC[C@@H]1CC(=O)O

conformer  shape                                                                          ΔE (kJ/mol)
1          C1-P2-C4-C5 -125°; C7-C8-C9-C10 169°; C8-C9-C10-O11 -33°; C9-C10-O12-H27 179°  0.00
2          C1-P2-C4-C5 -103°; C7-C8-C9-C10 164°; C8-C9-C10-O11 -23°; C9-C10-O12-H27 178°  0.03
3          C1-P2-C4-C5 -117°; C7-C8-C9-C10 67°; C8-C9-C10-O11 16°; C9-C10-O12-H27 -178°   0.79
4          C1-P2-C4-C5 98°; C7-C8-C9-C10 69°; C8-C9-C10-O11 13°; C9-C10-O12-H27 -178°     8.08

C#CC/C=C/C=N/C(=O)O

conformer  shape                                                                     ΔE (kJ/mol)
1          C2-C3-C4-C5 0°; C4-C5-C6-N7 -180°; C6-N7-C8-O9 0°; N7-C8-O10-H17 0°       0.00
2          C2-C3-C4-C5 0°; C4-C5-C6-N7 180°; C6-N7-C8-O9 -1°; N7-C8-O10-H17 -180°    0.96
3          C2-C3-C4-C5 124°; C4-C5-C6-N7 180°; C6-N7-C8-O9 -5°; N7-C8-O10-H17 0°     3.59
4          C2-C3-C4-C5 126°; C4-C5-C6-N7 -179°; C6-N7-C8-O9 5°; N7-C8-O10-H17 -180°  3.89
5          C2-C3-C4-C5 0°; C4-C5-C6-N7 0°; C6-N7-C8-O9 0°; N7-C8-O10-H17 -180°       9.32

C#CC/C=C/C=N\C(=O)O

conformer  shape                                                                      ΔE (kJ/mol)
1          C2-C3-C4-C5 2°; C4-C5-C6-N7 179°; C6-N7-C8-O9 78°; N7-C8-O10-H17 -175°     0.00
2          C2-C3-C4-C5 127°; C4-C5-C6-N7 -180°; C6-N7-C8-O9 72°; N7-C8-O10-H17 -176°  3.11
3          C2-C3-C4-C5 -125°; C4-C5-C6-N7 177°; C6-N7-C8-O9 77°; N7-C8-O10-H17 -175°  3.55
4          C2-C3-C4-C5 0°; C4-C5-C6-N7 179°; C6-N7-C8-O9 52°; N7-C8-O10-H17 -2°       6.09
5          C2-C3-C4-C5 127°; C4-C5-C6-N7 180°; C6-N7-C8-O9 49°; N7-C8-O10-H17 -3°     8.20

C=C[C@@H](C#CC)C[C@@H](C=C)N(C)C

conformer  shape                                                                                        ΔE (kJ/mol)
1          C1-C2-C3-C4 -3°; C2-C3-C7-C8 172°; C3-C7-C8-C9 177°; C7-C8-C9-C10 -126°; C7-C8-N11-C12 -72°  0.00
2          C1-C2-C3-C4 125°; C2-C3-C7-C8 177°; C3-C7-C8-C9 176°; C7-C8-C9-C10 2°; C7-C8-N11-C12 -75°    5.17
3          C1-C2-C3-C4 123°; C2-C3-C7-C8 69°; C3-C7-C8-C9 76°; C7-C8-C9-C10 3°; C7-C8-N11-C12 72°       7.33
4          C1-C2-C3-C4 114°; C2-C3-C7-C8 75°; C3-C7-C8-C9 -75°; C7-C8-C9-C10 -103°; C7-C8-N11-C12 57°   9.40
5          C1-C2-C3-C4 121°; C2-C3-C7-C8 65°; C3-C7-C8-C9 69°; C7-C8-C9-C10 -115°; C7-C8-N11-C12 -52°   11.31

O=C1N[C@@H]([C@@H]2CO2)[C@@H]1c1cccs1

conformer  shape                                  ΔE (kJ/mol)
1          N3-C4-C5-C6 24°; C4-C8-C9-C10 -114°    0.00
2          N3-C4-C5-C6 25°; C4-C8-C9-C10 125°     2.43
3          N3-C4-C5-C6 141°; C4-C8-C9-C10 -100°   3.08
4          N3-C4-C5-C6 -108°; C4-C8-C9-C10 -118°  3.52
5          N3-C4-C5-C6 -107°; C4-C8-C9-C10 44°    6.31

CS(=O)(=O)CCc1cccc(O)c1

conformer  shape                                                                        ΔE (kJ/mol)
1          C1-S2-C5-C6 -84°; S2-C5-C6-C7 66°; C5-C6-C7-C8 71°; C10-C11-O12-H24 -179°    0.00
2          C1-S2-C5-C6 81°; S2-C5-C6-C7 -68°; C5-C6-C7-C8 111°; C10-C11-O12-H24 1°      1.77
3          C1-S2-C5-C6 82°; S2-C5-C6-C7 -67°; C5-C6-C7-C8 109°; C10-C11-O12-H24 179°    3.02
4          C1-S2-C5-C6 180°; S2-C5-C6-C7 177°; C5-C6-C7-C8 -94°; C10-C11-O12-H24 -1°    5.61
5          C1-S2-C5-C6 -180°; S2-C5-C6-C7 -179°; C5-C6-C7-C8 88°; C10-C11-O12-H24 180°  5.70